**Computed enthalpies of isomers (gas phase, 298.15 K)**

C5H10N2O2 (±0.8 kJ/mol):

| isomer | enthalpy above the lowest of these (kJ/mol) |
| --- | --- |
| COC/N=C\NC(C)=O | 1.1 |
| COC/N=C/NC(C)=O | 0.0 |

C6H13N3O (±0.8 kJ/mol):

| isomer | enthalpy above the lowest of these (kJ/mol) |
| --- | --- |
| CC(=O)N/C=C/N(C)CN | 2.8 |
| CC(=O)N/C=C\N(C)CN | 0.0 |

C10H18N2 (±2 kJ/mol):

| isomer | enthalpy above the lowest of these (kJ/mol) |
| --- | --- |
| C1C[C@@H]2C[C@@H]3CNC[C@@H]3[C@H]2CN1 | 22.4 |
| C=C(C)C[C@@](N)(C#N)C(C)(C)C | 47.3 |
| C=C[C@@H](N/C=C\C1CC1)N(C)C | 253.4 |
| C1CC1N1CCN(C2CC2)CC1 | 226.8 |
| C1C[C@@H]2NCC[C@H]3NCC[C@@]23C1 | 19.2 |
| CC(C)(C)[C@@H]1CCC[C@@H](C#N)N1 | 0.0 |

C5H7FO2 (±0.8 kJ/mol):

| isomer | enthalpy above the lowest of these (kJ/mol) |
| --- | --- |
| C/C(=C/F)CC(=O)O | 0.0 |
| C/C(=C\F)CC(=O)O | 0.9 |

C11H19FN2O4 (±1.2 kJ/mol):

| isomer | enthalpy above the lowest of these (kJ/mol) |
| --- | --- |
| C=C(C(C)=O)[C@@]1([C@@H](F)COCN)CCO[C@@H](N)O1 | 0.0 |
| C=C(C(C)=O)[C@@]1([C@@H](F)COCN)CCO[C@H](N)O1 | 10.5 |
| C=C(C(C)=O)[C@@]1([C@H](F)COCN)CCO[C@@H](N)O1 | 3.6 |

C4H11NS (±1.2 kJ/mol):

| isomer | enthalpy above the lowest of these (kJ/mol) |
| --- | --- |
| CC[C@@H](S)CN | 11.5 |
| CC(C)(S)CN | 0.0 |
| CSC[C@@H](C)N | 12.4 |

C6H11NO5 (±2 kJ/mol):

| isomer | enthalpy above the lowest of these (kJ/mol) |
| --- | --- |
| CC(=O)OCNC(=O)OCCO | 0.0 |
| COCNC(=O)OCOC(C)=O | 29.7 |

C16H20FNO2 (±1.3 kJ/mol):

| isomer | enthalpy above the lowest of these (kJ/mol) |
| --- | --- |
| C[C@@H]1[C@@H](/N=C\c2cccc(F)c2)CC[C@@H]1O[C@@H](C)C=O | 24.3 |
| C[C@@H]1[C@@H](/N=C\c2cccc(F)c2)CC[C@@H]1O[C@H](C)C=O | 22.1 |
| C[C@@H]1[C@@H](/N=C\c2cccc(F)c2)CC[C@H]1O[C@H](C)C=O | 24.8 |
| C[C@@H]1[C@@H](/N=C/c2cccc(F)c2)CC[C@H]1O[C@H](C)C=O | 0.0 |